Deprotonation enthalpies of CC(O)(CCO)c1cc(C(=O)CO)cnc1N (computed, gas phase, 298.15 K, from a machine-learned potential, ±0.6 kcal/mol)

ion formed	atom	deprotonation enthalpy (kcal/mol)
CC(O)(CCO)c1cc(C(=O)CO)cnc1[NH-]	N	328.9
CC(O)(CCO)c1cc(C(=O)[CH-]O)cnc1N	C	349.3
CC(O)(CCO)c1cc(C(=O)C[O-])cnc1N	O	362.9